## Calculated conformers (isolated molecules, atoms numbered as in the SMILES, hydrogens last, ±0.4 kJ/mol)

### CS(=O)(=O)[C@@]12CC[C@@H]1CCC[C@@H](C(=O)Nc1ccnnc1)O2

| conformer | shape | relative energy (kJ/mol) |
| --- | --- | --- |
| 1 | C1-S2-C5-C6 -169°; C11-C12-C13-O14 -45°; C12-C13-N15-C16 177°; C13-N15-C16-C17 2° | 0.00 |
| 2 | C1-S2-C5-C6 70°; C11-C12-C13-O14 -107°; C12-C13-N15-C16 -179°; C13-N15-C16-C17 173°; hydrogen bond N15-H···O4 1.88 Å | 4.47 |
| 3 | C1-S2-C5-C6 -48°; C11-C12-C13-O14 -54°; C12-C13-N15-C16 -177°; C13-N15-C16-C17 -7°; hydrogen bond N15-H···O3 2.16 Å | 6.41 |
| 4 | C1-S2-C5-C6 -49°; C11-C12-C13-O14 -52°; C12-C13-N15-C16 -175°; C13-N15-C16-C17 167°; hydrogen bond N15-H···O4 2.19 Å | 10.84 |

### CS(=O)(=O)[C@@]12CC[C@@H]1CCC[C@H](C(=O)Nc1ccnnc1)O2

| conformer | shape | relative energy (kJ/mol) |
| --- | --- | --- |
| 1 | C1-S2-C5-C6 68°; C11-C12-C13-O14 -21°; C12-C13-N15-C16 175°; C13-N15-C16-C17 -179°; hydrogen bond N15-H···O3 1.96 Å | 0.00 |
| 2 | C1-S2-C5-C6 -41°; C11-C12-C13-O14 27°; C12-C13-N15-C16 -174°; C13-N15-C16-C17 170°; hydrogen bond N15-H···O4 2.13 Å | 6.88 |
| 3 | C1-S2-C5-C6 -161°; C11-C12-C13-O14 33°; C12-C13-N15-C16 -173°; C13-N15-C16-C17 171°; hydrogen bond N15-H···O3 2.15 Å | 7.46 |
| 4 | C1-S2-C5-C6 69°; C11-C12-C13-O14 64°; C12-C13-N15-C16 178°; C13-N15-C16-C17 3°; hydrogen bond N15-H···O22 2.04 Å | 12.73 |

### CS(=O)(=O)[C@@]12CC[C@H]1CCC[C@@H](C(=O)Nc1ccnnc1)O2

| conformer | shape | relative energy (kJ/mol) |
| --- | --- | --- |
| 1 | C1-S2-C5-C6 61°; C11-C12-C13-O14 -105°; C12-C13-N15-C16 -178°; C13-N15-C16-C17 -4°; hydrogen bond N15-H···O4 2.03 Å | 0.00 |
| 2 | C1-S2-C5-C6 60°; C11-C12-C13-O14 -103°; C12-C13-N15-C16 -176°; C13-N15-C16-C17 172°; hydrogen bond N15-H···O4 2.04 Å | 5.56 |
| 3 | C1-S2-C5-C6 69°; C11-C12-C13-O14 -68°; C12-C13-N15-C16 -178°; C13-N15-C16-C17 176°; hydrogen bond N15-H···O22 2.03 Å | 12.54 |
| 4 | C1-S2-C5-C6 63°; C11-C12-C13-O14 -15°; C12-C13-N15-C16 -172°; C13-N15-C16-C17 -3° | 21.68 |

### CS(=O)(=O)[C@@]12CC[C@H]1CCC[C@H](C(=O)Nc1ccnnc1)O2

| conformer | shape | relative energy (kJ/mol) |
| --- | --- | --- |
| 1 | C1-S2-C5-C6 73°; C11-C12-C13-O14 60°; C12-C13-N15-C16 -179°; C13-N15-C16-C17 -1°; hydrogen bond N15-H···O22 2.00 Å | 0.00 |
| 2 | C1-S2-C5-C6 73°; C11-C12-C13-O14 33°; C12-C13-N15-C16 -179°; C13-N15-C16-C17 1°; hydrogen bond N15-H···O22 2.08 Å | 1.98 |
| 3 | C1-S2-C5-C6 72°; C11-C12-C13-O14 62°; C12-C13-N15-C16 179°; C13-N15-C16-C17 -178°; hydrogen bond N15-H···O22 2.00 Å | 6.79 |
| 4 | C1-S2-C5-C6 72°; C11-C12-C13-O14 -117°; C12-C13-N15-C16 -179°; C13-N15-C16-C17 0° | 14.61 |